Bond strengths, computed (isolated molecules, 298.15 K, ±3 kJ/mol)

**COCC=CC=CN**

bond	radicals formed	bond dissociation enthalpy (kJ/mol)
C-O	C[O] + [CH2]C=CC=CN	267.7
C-H	CO[CH]C=CC=CN + [H]	322.8
N-H	COCC=CC=C[NH] + [H]	342.0
C-O	[CH3] + NC=CC=CC[O]	350.5
C-H	[CH2]OCC=CC=CN + [H]	401.3
C-C	[CH2]OC + [CH]=CC=CN	410.6
C-H	COCC=[C]C=CN + [H]	415.4
C-N	[CH]=CC=CCOC + [NH2]	433.1
C-H	COCC=C[C]=CN + [H]	442.6
C-H	COCC=CC=[C]N + [H]	449.8
C-H	COC[C]=CC=CN + [H]	461.1
C-C	[CH]=CCOC + [CH]=CN	496.3

**COc1ccc(C=CC=CC2CCC2)cc1**

bond	radicals formed	bond dissociation enthalpy (kJ/mol)
C-O	[CH3] + [O]c1ccc(C=CC=CC2CCC2)cc1	248.8
C-H	COc1ccc(C=CC=C[C]2CCC2)cc1 + [H]	324.0
C-H	[CH2]Oc1ccc(C=CC=CC2CCC2)cc1 + [H]	408.2
C-H	COc1ccc(C=C[C]=CC2CCC2)cc1 + [H]	409.7
C-H	COc1ccc(C=CC=CC2C[CH]C2)cc1 + [H]	419.8
C-H	COc1ccc(C=CC=CC2[CH]CC2)cc1 + [H]	420.9
C-O	C[O] + [c]1ccc(C=CC=CC2CCC2)cc1	427.1
C-C	[CH]=CC=Cc1ccc(OC)cc1 + [CH]1CCC1	435.3
C-H	COc1ccc([C]=CC=CC2CCC2)cc1 + [H]	441.0
C-H	COc1ccc(C=CC=[C]C2CCC2)cc1 + [H]	456.4
C-H	COc1ccc(C=[C]C=CC2CCC2)cc1 + [H]	456.8
C-H	COc1c[c]c(C=CC=CC2CCC2)cc1 + [H]	468.4
C-H	COc1[c]cc(C=CC=CC2CCC2)cc1 + [H]	476.1
C-C	[CH]=Cc1ccc(OC)cc1 + [CH]=CC1CCC1	492.6
C-C	COc1cc[c]cc1 + [CH]=CC=CC1CCC1	501.3

**COc1ccc(C=CC=CP(C)C)cc1**

bond	radicals formed	bond dissociation enthalpy (kJ/mol)
C-O	[CH3] + CP(C)C=CC=Cc1ccc([O])cc1	250.7
C-P	COc1ccc(C=CC=C[P]C)cc1 + [CH3]	279.5
C-P	[CH]=CC=Cc1ccc(OC)cc1 + C[P]C	362.2
C-H	COc1ccc(C=C[C]=CP(C)C)cc1 + [H]	401.2
C-H	[CH2]P(C)C=CC=Cc1ccc(OC)cc1 + [H]	408.4
C-H	[CH2]Oc1ccc(C=CC=CP(C)C)cc1 + [H]	408.7
C-H	COc1ccc(C=[C]C=CP(C)C)cc1 + [H]	424.8
C-O	C[O] + CP(C)C=CC=Cc1cc[c]cc1	427.8
C-H	COc1ccc(C=CC=[C]P(C)C)cc1 + [H]	428.6
C-H	COc1ccc([C]=CC=CP(C)C)cc1 + [H]	441.9
C-H	COc1c[c]c(C=CC=CP(C)C)cc1 + [H]	468.6
C-H	COc1[c]cc(C=CC=CP(C)C)cc1 + [H]	473.8
C-C	[CH]=Cc1ccc(OC)cc1 + [CH]=CP(C)C	487.2
C-C	COc1cc[c]cc1 + [CH]=CC=CP(C)C	500.4